Calculated enthalpies of isomers of C11H9NO3S (isolated molecules, 298.15 K, ±0.7 kcal/mol):

isomer	enthalpy above the lowest of these (kcal/mol)
N#Cc1ccc(CC(=O)OC(=O)CS)cc1	0.0
C[S@](=O)C(=O)CC(=O)c1ccc(C#N)cc1	31.5
O=C(Cc1cccs1)O/N=C\c1ccco1	56.5
C#CCC(=S)OCc1ccc([N+](=O)[O-])cc1	116.9
C#CCOC(=S)Cc1ccc([N+](=O)[O-])cc1	117.4